Calculated acidities (isolated molecules, 298.15 K, machine-learned potential, ±0.6 kcal/mol):

**O=[N+]([O-])CP**

ion formed: atom, deprotonation enthalpy (kcal/mol)
O=[N+]([O-])[CH-]P: C, 345.0

**COc1cccc(C(=O)NCC(=O)O)c1**

COc1cccc(C(=O)NCC(=O)[O-])c1: O, 329.8
COc1cccc(C(=O)[N-]CC(=O)O)c1: N, 333.6
COc1cccc(C(=O)N[CH-]C(=O)O)c1: C, 353.0

**NC(CCc1ccccc1)CCc1ccccc1**

[NH-]C(CCc1ccccc1)CCc1ccccc1: N, 384.1